Distorted molecules, calculated forces (eV/Å, ±0.009) and positions (Å). Atoms in the order of the SMILES, hydrogens last

**CO[C@@H]1C[C@@H]1/C=C/[S@@](C)=O**

Energy above the relaxed shape: 8.118 eV

{"atoms": ["C", "O", "C", "C", "C", "C", "C", "S", "C", "O", "H", "H", "H", "H", "H", "H", "H", "H", "H", "H", "H", "H"],
 "forces": [[-4.298, 5.116, -6.828], [3.123, 6.786, 1.918], [-0.154, -5.808, 8.298], [0.654, 2.628, 2.236], [-0.658, 3.853, -5.933], [-13.432, 14.335, -6.123], [0.977, -0.78, -2.05], [4.292, -0.1, -0.861], [8.877, -16.112, 7.719], [-1.932, 0.973, 0.083], [0.008, -5.289, 0.936], [1.259, -1.261, 1.121], [-0.338, -2.145, 1.699], [0.456, 1.159, -7.026], [-0.058, -0.526, -0.823], [-0.322, -1.155, -0.302], [1.732, -1.99, 2.529], [6.966, -13.94, 10.692], [2.044, -1.225, 0.836], [-9.054, 13.853, -8.265], [0.925, 0.87, -1.683], [-1.071, 0.759, 1.83]],
 "positions": [[1.113, -1.851, -1.51], [2.057, -1.091, -1.028], [1.877, 0.42, -1.41], [2.483, 1.275, -0.429], [0.961, 1.144, -0.441], [0.27, 0.521, 0.573], [-1.054, 1.029, 1.072], [-2.026, 0.118, 2.432], [-3.359, -0.443, 1.42], [-1.04, -1.026, 2.693], [1.42, -2.716, -1.171], [0.035, -1.43, -1.435], [1.198, -1.579, -2.704], [2.055, 0.615, -2.318], [2.898, 0.957, 0.537], [2.871, 2.296, -0.661], [0.331, 1.974, -1.149], [0.558, -0.089, 1.063], [-1.783, 1.79, 0.542], [-3.758, 0.173, 1.02], [-4.006, -1.045, 2.174], [-2.861, -1.103, 0.583]]}

**C[S@@](=O)NC(=O)NC(=O)O**

Energy above the relaxed shape: 0.318 eV

{"atoms": ["C", "S", "O", "N", "C", "O", "N", "C", "O", "O", "H", "H", "H", "H", "H", "H"],
 "forces": [[-1.303, 0.448, 0.725], [-0.575, 0.376, 0.537], [0.568, 0.455, -0.85], [1.478, -1.666, 0.94], [-2.303, 2.752, -1.276], [1.311, -1.759, 0.356], [-0.129, -1.076, -0.366], [2.069, -0.553, -0.019], [-0.778, 0.098, -0.058], [1.411, -1.857, 0.484], [0.202, -0.096, -0.001], [1.052, -0.563, -0.051], [0.004, -0.126, -0.595], [-0.809, 0.516, -0.191], [-0.193, 1.001, 0.782], [-2.005, 2.049, -0.418]],
 "positions": [[1.292, 1.279, 2.215], [1.189, -0.485, 1.823], [0.225, -1.057, 2.795], [0.44, -0.136, 0.309], [0.488, -1.192, -0.578], [1.201, -2.125, -0.563], [-0.402, -0.996, -1.692], [-1.382, -0.03, -1.863], [-1.53, 0.917, -1.13], [-1.998, -0.225, -3.032], [1.898, 1.813, 1.492], [0.245, 1.708, 2.212], [1.669, 1.373, 3.248], [-0.295, 0.529, 0.246], [-0.341, -1.771, -2.38], [-2.619, 0.446, -3.091]]}

**FCC[C@@H](Br)Oc1ccccc1**

Energy above the relaxed shape: 1.574 eV

{"atoms": ["F", "C", "C", "C", "Br", "O", "C", "C", "C", "C", "C", "C", "H", "H", "H", "H", "H", "H", "H", "H", "H", "H"],
 "forces": [[-0.644, -0.284, 0.126], [-0.698, -0.13, -2.247], [1.212, -1.119, 0.759], [1.806, -2.826, -0.314], [0.056, 0.018, -0.029], [0.381, -0.688, 1.566], [-1.585, 3.434, -3.067], [2.684, 1.734, 3.523], [-2.997, -2.038, -2.565], [-0.737, 3.385, -1.368], [2.686, 2.242, 4.009], [-3.76, 0.103, -3.585], [0.484, 2.004, 1.042], [0.589, -0.888, 0.616], [0.293, 1.215, -0.184], [-1.41, -0.127, -0.47], [-1.325, 0.686, 0.258], [-0.53, -0.872, -0.579], [1.384, 0.167, 1.405], [1.003, -2.226, 0.911], [-0.853, -3.785, -2.207], [1.964, -0.006, 2.401]],
 "positions": [[1.181, 2.653, -1.908], [-0.192, 2.414, -2.039], [-0.927, 2.644, -0.753], [-0.477, 1.657, 0.276], [-1.324, 1.993, 1.999], [-0.794, 0.344, -0.238], [-0.186, -0.848, 0.381], [0.673, -0.815, 1.384], [1.347, -1.96, 1.835], [0.972, -3.187, 1.204], [0.106, -3.154, 0.054], [-0.384, -1.975, -0.353], [-0.366, 1.343, -2.479], [-0.589, 3.167, -2.787], [-0.776, 3.584, -0.285], [-1.961, 2.503, -0.87], [0.649, 1.617, 0.405], [0.937, 0.136, 1.911], [1.888, -1.966, 2.713], [1.448, -4.063, 1.415], [-0.089, -3.99, -0.428], [-1.129, -1.927, -1.305]]}